# Computed geometry (gas phase, Å, at the energy minimum)

24
C6H12NO4P
H -0.929 -2.287 2.806
O 1.529 1.489 -0.094
H -2.744 1.075 1.354
H 0.978 0.270 2.045
H 1.668 1.787 -1.923
H -1.412 1.668 0.366
P -1.085 -0.641 1.023
O -0.952 1.212 -2.106
O 1.659 1.336 -2.783
O -1.056 -0.721 -3.092
H -0.936 -0.641 3.479
C -1.659 1.082 1.249
H 0.862 -1.497 -1.190
N -0.452 0.224 -2.613
C -1.364 -1.292 2.716
H 1.291 -0.524 -3.449
C 1.442 -0.579 -1.287
H -1.216 1.548 2.131
C 1.083 0.116 -2.597
H 2.498 -0.850 -1.336
C 1.267 0.300 -0.059
H 1.209 -1.342 1.296
H -2.436 -1.377 2.885
C 0.755 -0.355 1.181
SMILES: CP(C)CC(=O)C[C@H](O)[N+](=O)[O-]

38
C13H15N6O2PS
H 1.586 2.156 1.569
H 2.133 -2.011 2.258
N -2.400 -0.263 1.672
H 1.601 3.442 0.357
N 1.579 4.295 -2.473
C 1.080 -2.079 2.003
H 0.793 1.263 -2.582
N -2.999 -2.128 0.670
C 1.545 3.166 -2.224
C 0.970 1.535 -0.423
H 2.456 1.309 -1.994
H 0.915 -2.776 1.187
O -0.482 -0.504 -1.826
C -1.016 2.345 0.945
O 0.898 -2.122 -1.143
H -0.866 -3.103 -1.595
N -1.636 -2.064 0.694
C -4.802 -0.691 1.460
N -5.904 -0.384 1.633
C 1.466 1.749 -1.878
P 0.432 -0.401 1.662
N -1.485 2.556 1.981
H 0.534 -2.427 2.881
C 1.814 2.387 0.530
H 2.879 2.237 0.365
H -0.526 2.991 -0.940
H -1.163 1.352 -0.879
C -1.281 -0.938 1.289
C -0.491 2.051 -0.385
H 0.665 -3.982 -1.887
C 0.150 -3.033 -1.973
H 2.818 -1.647 -0.156
C 0.428 -0.878 -1.126
S 2.915 -0.329 0.033
H 0.150 -2.682 -3.000
C -3.435 -1.037 1.262
C 1.108 0.003 -0.085
H -2.431 0.644 2.121
SMILES: COC(=O)[C@](S)([P@](C)c1nnc(C#N)[nH]1)C(C)(CC#N)CC#N

38
C13H15N6O2PS
H 3.502 -1.536 -0.323
H 2.066 -2.494 -0.757
C 1.466 0.105 -1.800
C -1.325 0.227 0.473
S -0.736 -2.287 -0.687
C -0.072 -1.547 1.760
C 2.477 -1.782 -0.048
P 1.535 -0.216 -0.002
H -2.268 -0.434 2.322
H -3.357 0.372 1.196
C -0.207 -0.892 0.375
C -2.517 -0.318 1.267
N 1.532 1.362 -2.324
H 1.500 2.234 -1.804
O 0.587 -0.760 2.625
N 1.624 3.138 -5.349
C -0.852 1.507 1.216
C 0.737 -1.322 3.941
N 1.441 -0.776 -2.787
H -0.286 1.243 2.106
C -2.788 1.689 -0.897
N -3.554 2.550 -0.805
N 0.559 3.130 -0.272
O -0.508 -2.626 2.051
H -0.987 0.910 -1.586
H 1.304 -0.589 4.503
H -0.238 -1.489 4.389
H 1.271 -2.266 3.883
H 2.485 -2.215 0.952
C 1.580 2.252 -4.607
H -2.279 -0.269 -1.402
H -1.739 2.063 1.526
C -0.049 2.418 0.405
C 1.528 1.182 -3.668
N 1.475 -0.097 -3.972
H -0.267 -1.775 -1.836
H -2.826 -1.287 0.878
C -1.812 0.600 -0.944
SMILES: COC(=O)[C@](S)([P@@](C)c1nnc(C#N)[nH]1)C(C)(CC#N)CC#N